Reaction thermochemistry, calculated (gas phase, 298.15 K, from a machine-learned potential, ±2 kJ/mol)

reaction	type	reaction enthalpy (kJ/mol)	ΔG (kJ/mol)
CB(C)CCC#N + chlorine, ClCl -> CB(C)CC(Cl)C#N + hydrogen chloride, Cl	chlorination of a saturated carbon	-104	-102
C#Cc1nc(Br)co1 + hydrogen, [H][H] -> C=Cc1nc(Br)co1	hydrogenation of the C#C bond to C=C	-198	-160
CN=Cc1ccco1 + methane, C -> C=NC + 2-methylfuran, Cc1ccco1	exchange of groups with methane	35	26
CCC(C)(C)C + chlorine, ClCl -> CC(C)(C)CCCl + hydrogen chloride, Cl	chlorination of a saturated carbon	-120	-119
ethylene glycol, OCCO -> vinyl alcohol, C=CO + water, O	loss of water	22	-23
CP(C)C1COCN1 + chlorine, ClCl -> CP(C)C1NCOC1Cl + hydrogen chloride, Cl	chlorination of a saturated carbon	-144	-140
CCCNC(=O)CC + water, O -> propionic acid, CCC(=O)O + CCCN	hydrolysis of the C(=O)-N bond	24	20
CP(C)C=CO + chlorine, ClCl -> CP(C=CO)CCl + hydrogen chloride, Cl	chlorination of a saturated carbon	-112	-109